# Computed conformers (gas phase, atoms numbered as in the SMILES, hydrogens last, machine-learned potential, ±0.1 kcal/mol)

## CSCc1[nH]cnc1CCc1ccc(/C=N\OC(C)(C)C)cc1

conformer  shape                                                                                          ΔE (kcal/mol)
1          C1-S2-C3-C4 62°; S2-C3-C4-N5 45°; N7-C8-C9-C10 80°; C8-C9-C10-C11 61°; C9-C10-C11-C12 -90°     0.00
2          C1-S2-C3-C4 175°; S2-C3-C4-N5 100°; N7-C8-C9-C10 88°; C8-C9-C10-C11 67°; C9-C10-C11-C12 78°    2.08
3          C1-S2-C3-C4 63°; S2-C3-C4-N5 35°; N7-C8-C9-C10 -152°; C8-C9-C10-C11 54°; C9-C10-C11-C12 -158°  2.55
4          C1-S2-C3-C4 59°; S2-C3-C4-N5 52°; N7-C8-C9-C10 65°; C8-C9-C10-C11 -177°; C9-C10-C11-C12 79°    2.80
5          C1-S2-C3-C4 63°; S2-C3-C4-N5 37°; N7-C8-C9-C10 126°; C8-C9-C10-C11 -46°; C9-C10-C11-C12 143°   4.39

## CSCc1c(NO)c(S(=O)(=O)CF)cc2nnn(C)c12

conformer  shape                                                                                                                      ΔE (kcal/mol)
1          C1-S2-C3-C4 -177°; S2-C3-C4-C5 86°; C4-C5-N6-O7 90°; C5-N6-O7-H27 93°; C5-C8-S9-O10 177°; hydrogen bond O7-H···O11 1.94 Å  0.00
2          C1-S2-C3-C4 -62°; S2-C3-C4-C5 102°; C4-C5-N6-O7 91°; C5-N6-O7-H27 94°; C5-C8-S9-O10 179°; hydrogen bond O7-H···O11 1.92 Å  0.70
3          C1-S2-C3-C4 -64°; S2-C3-C4-C5 105°; C4-C5-N6-O7 68°; C5-N6-O7-H27 66°; C5-C8-S9-O10 -32°; hydrogen bond N6-H···O10 1.98 Å  2.00
4          C1-S2-C3-C4 -177°; S2-C3-C4-C5 86°; C4-C5-N6-O7 90°; C5-N6-O7-H27 93°; C5-C8-S9-O10 176°; hydrogen bond O7-H···O11 1.94 Å  2.47
5          C1-S2-C3-C4 -63°; S2-C3-C4-C5 103°; C4-C5-N6-O7 91°; C5-N6-O7-H27 94°; C5-C8-S9-O10 177°; hydrogen bond O7-H···O11 1.91 Å  3.47